## Isomers, calculated (gas phase, 298.15 K)

### C7H13O2P (±0.2 kcal/mol)

{"isomer": "COC(=O)C/C=C/P(C)C", "relative_enthalpy_kcal_per_mol": 0.0}
{"isomer": "COC(=O)C/C=C\\P(C)C", "relative_enthalpy_kcal_per_mol": 0.6}

### C9H11F2N (±0.5 kcal/mol)

{"isomer": "CN(C)C(F)(F)c1ccccc1", "relative_enthalpy_kcal_per_mol": 0.0}
{"isomer": "FC(F)c1ccc(C2CCC2)[nH]1", "relative_enthalpy_kcal_per_mol": 19.1}
{"isomer": "NC[C@@H](F)Cc1ccc(F)cc1", "relative_enthalpy_kcal_per_mol": 2.2}

### C7H9NO3 (±0.2 kcal/mol)

{"isomer": "C=CCC(=O)O/N=C\\C(C)=O", "relative_enthalpy_kcal_per_mol": 4.4}
{"isomer": "C=CCC(=O)O/N=C/C(C)=O", "relative_enthalpy_kcal_per_mol": 0.0}

### C12H21ClO (±0.2 kcal/mol)

{"isomer": "CO[C@@H]1CC[C@H]2CC[C@@H](Cl)C[C@@H]2CC1", "relative_enthalpy_kcal_per_mol": 0.0}
{"isomer": "CO[C@@H]1CC[C@@H]2CC[C@@H](Cl)C[C@@H]2CC1", "relative_enthalpy_kcal_per_mol": 1.6}
{"isomer": "CO[C@@H]1CC[C@@H]2CC[C@@H](Cl)C[C@H]2CC1", "relative_enthalpy_kcal_per_mol": 1.1}
{"isomer": "CO[C@@H]1CC[C@@H]2CC[C@H](Cl)C[C@@H]2CC1", "relative_enthalpy_kcal_per_mol": 3.1}

### C13H8N4O (±0.8 kcal/mol)

{"isomer": "O=C(c1ccc2cccnc2c1)c1cncnn1", "relative_enthalpy_kcal_per_mol": 0.0}
{"isomer": "O=C(c1ccccc1)c1cncc2ncnnc12", "relative_enthalpy_kcal_per_mol": 5.3}

### C9H15ClF3NO (±0.7 kcal/mol)

{"isomer": "CC(C)(COC(F)(F)F)[C@@]1(Cl)CCCN1", "relative_enthalpy_kcal_per_mol": 0.0}
{"isomer": "CN(C)[C@@]1(OC(F)(F)F)CCCC[C@@H]1Cl", "relative_enthalpy_kcal_per_mol": 10.5}

### C6H14ClFSi (±0.4 kcal/mol)

{"isomer": "C[Si](C)(C)C[C@@H](F)CCl", "relative_enthalpy_kcal_per_mol": 0.0}
{"isomer": "C[Si](C)(C)[C@@H](Cl)CCF", "relative_enthalpy_kcal_per_mol": 2.2}
{"isomer": "C[Si](C)(C)[C@@H](F)CCCl", "relative_enthalpy_kcal_per_mol": 5.4}

### C10H11NO2 (±0.6 kcal/mol)

{"isomer": "Cc1ccc(C[C@@H](C=O)N=O)cc1", "relative_enthalpy_kcal_per_mol": 68.3}
{"isomer": "O=C[C@@H](CCc1ccccc1)N=O", "relative_enthalpy_kcal_per_mol": 70.1}
{"isomer": "NC(=O)C[C@@H](C=O)c1ccccc1", "relative_enthalpy_kcal_per_mol": 0.0}
{"isomer": "N#Cc1ccc(C(CO)CO)cc1", "relative_enthalpy_kcal_per_mol": 20.5}
{"isomer": "O=C[C@@H](Cc1ccncc1)[C@@H]1CO1", "relative_enthalpy_kcal_per_mol": 48.7}